**Electron affinities of radicals (computed, gas phase, 298.15 K, machine-learned potential, ±0.6 kcal/mol)**

| radical | anion | electron affinity (kcal/mol) |
| --- | --- | --- |
| N#Cc1ccc(C(Cl)CC[CH]C(=O)O)cc1 | N#Cc1ccc(C(Cl)CC[CH-]C(=O)O)cc1 | 53.7 |
| N#Cc1ccc(C(Cl)CCCC([O])=O)cc1 | N#Cc1ccc(C(Cl)CCCC(=O)[O-])cc1 | 93.2 |
| O=C([N]CO)c1cccc(-c2ccccc2)c1 | O=C([N-]CO)c1cccc(-c2ccccc2)c1 | 76.1 |
| [O]CNC(=O)c1cccc(-c2ccccc2)c1 | O=C(NC[O-])c1cccc(-c2ccccc2)c1 | 66.1 |
| [C]#Cc1cnccc1C | [C-]#Cc1cnccc1C | 78.6 |
| COc1cccc([N]CCc2ccccc2)c1 | COc1cccc([N-]CCc2ccccc2)c1 | 41.4 |
| C=CCS[CH]S(C)(=O)=O | C=CCS[CH-]S(C)(=O)=O | 54.7 |
| [CH2]S(=O)(=O)CSCC=C | C=CCSCS([CH2-])(=O)=O | 55.8 |
| [S]C1CCN(Br)C1 | [S-]C1CCN(Br)C1 | 56.8 |